# Enthalpies of isomers, computed (isolated molecules, 298.15 K)

## C9H8N4O2S2 (±3 kJ/mol)

isomer	ΔH relative to the lowest isomer listed (kJ/mol)
O=S(=O)(Nc1ccc(S)cn1)c1cnccn1	0
NS(=O)(=O)c1snnc1/C=C/c1ccccn1	73
O=S(=O)(c1ccsn1)[C@H]1Cc2cnnnc2C1	159

## C4H3ClN2O (±1.5 kJ/mol)

isomer	ΔH relative to the lowest isomer listed (kJ/mol)
Oc1nccc(Cl)n1	0
Oc1ccnc(Cl)n1	2
Oc1ncc(Cl)cn1	16
Oc1cnc(Cl)nc1	58
Oc1ccc(Cl)nn1	110

## C11H13N5O3S (±1.3 kJ/mol)

isomer	ΔH relative to the lowest isomer listed (kJ/mol)
O=S(=O)(N[C@H]1C[C@@H]1CNc1cnno1)c1ccncc1	0
O=S(=O)(N[C@H]1C[C@H]1CNc1cnno1)c1ccncc1	5

## C18H31NS (±4 kJ/mol)

isomer	ΔH relative to the lowest isomer listed (kJ/mol)
C[C@H]([C@H]1CNC[C@H]2CCS[C@H]21)[C@]12CCCC[C@H]1CCC2	0
C1CS[C@H]2N[C@H](C[C@@]34CCC[C@@H]3CCC4)CCC[C@H]2C1	12
CN(C)[C@H]1CC[C@H](/C=C\[C@H]2CCCS2)[C@H]2CCC[C@]21C	82
C#C[C@H](S[C@H]1CCC[C@@H](CC)N[C@@H]1C)C1CCCCC1	169

## C5H8N2O3 (±0.8 kJ/mol)

isomer	ΔH relative to the lowest isomer listed (kJ/mol)
NC/C=C/C(=O)C[N+](=O)[O-]	0
NC/C=C\C(=O)C[N+](=O)[O-]	7

## C5H10N2O2 (±0.8 kJ/mol)

isomer	ΔH relative to the lowest isomer listed (kJ/mol)
NC[N@]1C[C@H]1CC(=O)O	0
NC[N@]1C[C@@H]1CC(=O)O	14

## C14H13NOS (±3 kJ/mol)

isomer	ΔH relative to the lowest isomer listed (kJ/mol)
O=C(N[C@H](S)c1ccccc1)c1ccccc1	0
S=C(Cc1ccncc1)OCc1ccccc1	98

## C14H13Br (±3 kJ/mol)

isomer	ΔH relative to the lowest isomer listed (kJ/mol)
Br[C@H](Cc1ccccc1)c1ccccc1	0
CCc1ccc(Br)cc1-c1ccccc1	0